## Calculated isomers of C18H25NSSi (isolated molecules, 298.15 K, ±1.3 kJ/mol)

{"isomer": "C[C@@]12CC[C@]1([Si](C)(C)C)C[C@@H](C#Cc1cccc(N)c1)S2", "relative_enthalpy_kj_per_mol": 0}
{"isomer": "C[C@@]12CC[C@]1([Si](C)(C)C)C[C@H](C#Cc1cccc(N)c1)S2", "relative_enthalpy_kj_per_mol": 7}
{"isomer": "C[C@@]12CC[C@@]1([Si](C)(C)C)C[C@@H](C#Cc1cccc(N)c1)S2", "relative_enthalpy_kj_per_mol": 114}
{"isomer": "C[C@@]12CC[C@@]1([Si](C)(C)C)C[C@H](C#Cc1cccc(N)c1)S2", "relative_enthalpy_kj_per_mol": 123}